**Geometry, computed (gas phase, Å, at the energy minimum)**

32
C12H12ClN3O3S
C -0.777 -2.991 -2.598
H -0.943 1.693 2.598
C 2.805 0.867 0.469
O -1.898 1.781 -1.820
H 1.233 1.151 -2.836
C 0.247 1.570 0.288
O 1.723 0.697 4.386
H 0.423 2.625 3.211
H -2.179 -0.205 -0.302
C 0.421 0.589 3.857
C 1.022 1.309 -0.838
S -0.998 1.015 -2.612
H -0.266 0.713 4.691
C -0.682 -1.664 -2.994
C 0.127 1.655 2.804
H 0.250 -0.405 3.428
C 0.868 1.422 1.520
C -1.772 -0.982 -0.931
Cl -2.569 -2.726 0.958
H -1.430 -4.354 -1.061
N 2.307 0.963 -0.760
C -1.179 -0.675 -2.150
O -0.963 1.100 -4.030
C -1.846 -2.317 -0.556
N 0.539 1.403 -2.144
C -1.354 -3.324 -1.376
N 2.161 1.062 1.614
H -0.404 -3.773 -3.242
H -0.780 1.885 0.205
H 2.317 0.719 3.624
H -0.249 -1.392 -3.945
H 3.849 0.590 0.540
SMILES: O=S(=O)(Nc1cc(CCO)ncn1)c1cccc(Cl)c1

23
C9H11NO2
C 0.563 0.297 -2.467
O -0.661 -0.269 3.340
C -0.484 0.335 0.972
C 1.130 -1.425 0.598
H -1.063 2.077 2.154
H 0.990 -2.163 2.567
C -0.041 2.756 0.455
C 0.560 -0.160 -0.042
H -1.482 0.002 0.666
H 0.219 0.127 -3.477
C -0.195 -0.452 2.245
H 1.329 1.047 -2.321
C -0.546 1.809 1.241
C -0.962 -1.475 -1.631
C 0.069 -0.401 -1.444
N 0.690 -1.460 1.910
O 1.849 -2.243 0.089
H 1.392 0.547 -0.072
H -1.861 -1.281 -1.043
H -0.139 3.798 0.720
H -0.565 -2.440 -1.314
H 0.463 2.527 -0.473
H -1.255 -1.551 -2.675
SMILES: C=C[C@@H]1C(=O)NC(=O)[C@H]1C(=C)C

28
C9H15NO3
H 2.870 1.570 2.145
C 0.808 1.619 1.632
H 0.676 -4.363 -0.998
H -0.982 1.105 0.065
H 0.201 -3.098 -2.151
C -0.511 -1.414 -0.086
H 1.546 -2.827 -1.028
N -0.331 -2.776 -0.128
H 2.221 3.183 1.895
O 1.025 1.510 0.311
H -2.155 -3.651 -0.774
C 0.192 -0.483 -0.752
H -2.083 -3.158 0.928
H 0.981 -0.721 -1.451
H 1.807 2.290 3.381
C -1.024 3.596 -0.609
C -1.509 -3.587 0.109
H -1.206 -4.593 0.390
H -1.076 3.200 0.393
C -0.053 0.950 -0.479
H -1.395 4.593 -0.781
C -0.536 2.926 -1.653
C 0.567 -3.290 -1.135
H -1.285 -1.094 0.603
O -0.218 1.292 2.178
C 2.004 2.205 2.319
H -0.492 3.360 -2.641
O -0.044 1.656 -1.684
SMILES: C=CO[C@@H](/C=C/N(C)C)OC(C)=O

13
C4H6O3
H -2.068 -1.928 -0.183
H 1.883 1.915 0.459
H -1.775 0.490 -0.823
C 1.354 1.015 0.179
O 0.936 0.211 1.275
C -0.972 -0.018 -0.302
C -0.073 0.870 0.490
H 1.417 -0.354 -1.123
H -0.592 1.673 1.003
O 1.964 0.404 -0.873
C -1.147 -1.422 0.066
O -0.350 -1.057 -1.071
H -0.577 -1.799 0.904
SMILES: O[C@@H]1O[C@@H]1[C@@H]1CO1

14
C5H6ClNO
H 1.197 -1.394 -1.099
C -1.251 -0.016 -0.384
C 1.257 -0.763 -0.212
C 0.152 0.246 -0.243
O -1.004 2.171 -0.149
H 2.213 -0.243 -0.259
H 0.410 -2.183 0.980
C 0.228 1.593 -0.104
H -2.938 1.443 -0.384
C -1.902 1.169 -0.321
H 1.273 -1.084 1.801
H 1.058 2.263 0.026
N 1.263 -1.641 0.956
Cl -1.956 -1.560 -0.608
SMILES: NCc1cocc1Cl

13
C4H5NO3
C -0.875 1.926 1.476
C -0.059 -1.433 -0.287
C -0.058 1.441 0.736
O -1.009 -2.084 -0.662
H 0.376 -2.580 1.100
C 0.917 0.813 -0.160
O -0.573 0.165 -1.859
H -1.267 -0.515 -1.819
H -1.595 2.361 2.124
N 0.364 -0.297 -0.919
H 1.289 1.533 -0.884
H 1.761 0.428 0.406
O 0.730 -1.756 0.749
SMILES: C#CCN(O)C(=O)O